Electron affinities of radicals, calculated (gas phase, 298.15 K, ±1.8 kJ/mol)

radical        anion           electron affinity (kJ/mol)
[C]#CC1=CCCC1  [C-]#CC1=CCCC1  286